## Computed reaction enthalpies from bond strengths (isolated molecules, 298.15 K, bond dissociation enthalpies in kJ/mol, ±2 kJ/mol)

N#CC(N)C(=O)OCC1CC1 + chlorine (ClCl) -> hydrogen chloride (Cl) + N#CC(N)C(=O)OCC1CC1Cl
Broken: H-C in N#CC(N)C(=O)OCC1CC1 455.5, Cl-Cl in chlorine (ClCl) 242.0
Formed: H-Cl in hydrogen chloride (Cl) 431.1, C-Cl in N#CC(N)C(=O)OCC1CC1Cl 381.3
ΔH = 697.5 - 812.4 = -114.9 kJ/mol

N#CC(N)C(=O)OCN + hydrogen peroxide (OO) -> hydroxylamine (NO) + N#CC(N)C(=O)OCO
Broken: N-C in N#CC(N)C(=O)OCN 387.5, O-O in hydrogen peroxide (OO) 209.5
Formed: N-O in hydroxylamine (NO) 265.9, C-O in N#CC(N)C(=O)OCO 421.1
ΔH = 597.0 - 687.0 = -90.0 kJ/mol

N#CC(N)C(=O)OCc1ccccc1 + hydrogen fluoride (F) -> NF + N#CCC(=O)OCc1ccccc1
Broken: N-C in N#CC(N)C(=O)OCc1ccccc1 314.3, F-H in hydrogen fluoride (F) 570.3
Formed: N-F in NF 291.8, C-H in N#CCC(=O)OCc1ccccc1 380.1
ΔH = 884.6 - 671.9 = 212.7 kJ/mol